Computed geometry and vibrations (gas phase, Å, at the energy minimum):

C=C[C@]12[C@@H](Br)CC[C@]1(B(O)O)CCN2C(F)F, C10H15BBrF2NO2

32
C10H15BBrF2NO2
F 3.1614 -0.5908 -1.1685
C -0.9784 0.5189 2.1102
C 1.4055 -1.6859 1.9495
O -1.1647 1.9424 -1.7600
H 1.8377 -2.6611 2.1224
H 0.2544 -0.0872 -2.9711
C 0.3684 0.9333 1.4449
H 1.2092 -2.0535 -0.0721
O -3.0028 1.4102 -0.4198
H -1.6064 1.3991 2.2284
H 1.2892 -1.0511 2.8161
C 2.4161 0.5617 -1.1413
H -1.7177 -1.0427 -2.0777
H -1.4343 -1.5279 1.4645
C -1.6700 -0.5063 1.1672
Br 0.4171 2.8261 0.9772
H 1.2171 0.8369 2.1104
H -3.3522 2.1696 -0.8927
H 2.7709 1.1687 -0.3113
N 1.0344 0.3456 -1.0536
B -1.7108 1.1681 -0.7861
H -2.7481 -0.3779 1.1750
C 1.0426 -1.3314 0.7171
C 0.4333 -0.6099 -2.0348
C -1.0301 -0.1544 -0.1697
H -0.7989 0.1091 3.1035
F 2.6939 1.1841 -2.3130
H -0.7992 -2.1388 -1.0542
H 1.1117 -1.4392 -2.2349
C 0.4486 -0.0081 0.2428
C -0.8874 -1.1015 -1.3759
H -0.2105 1.7940 -1.7927

Frequencies (harmonic, cm-1): 47, 67, 68, 91, 102, 114, 147, 181, 188, 222, 242, 261, 274, 294, 304, 335, 360, 382, 457, 482, 510, 545, 569, 587, 602, 634, 645, 666, 717, 748, 754, 771, 825, 849, 862, 906, 941, 945, 970, 981, 996, 1020, 1026, 1034, 1036, 1047, 1071, 1100, 1133, 1140, 1152, 1176, 1192, 1224, 1238, 1243, 1258, 1279, 1293, 1295, 1303, 1325, 1337, 1362, 1367, 1371, 1390, 1424, 1441, 1462, 1486, 1511, 1517, 1541, 1679, 3060, 3067, 3068, 3072, 3104, 3120, 3122, 3129, 3142, 3149, 3156, 3175, 3239, 3720, 3844
Zero-point energy: 671.6 kJ/mol
Entropy at 298.15 K (vibrations below 60 cm^-1 counted as 60): 537.5 J/(mol K)
Rotational constants (GHz): 0.455, 0.363, 0.333

C=C[C@]12[C@@H](Br)CC[C@@]1(B(O)O)CCN2C(F)F, C10H15BBrF2NO2

32
C10H15BBrF2NO2
H 1.2898 -1.8973 -0.3011
C 0.0322 -0.1165 -0.5141
N -1.2245 -0.8816 -0.4245
H 0.0711 -1.4466 1.9423
H -1.1677 3.0161 -0.8961
O 2.3363 1.7763 0.7141
H -0.8258 -0.1656 2.7764
C -1.1339 1.9843 -0.5547
H -2.1285 1.5521 -0.6577
F -2.7153 -2.2468 -1.4219
H 0.0551 2.6632 1.1207
C -1.7468 -0.9386 0.9433
F -0.9418 -3.1732 -0.6042
C -0.6074 1.8345 0.8801
C -0.1529 1.1503 -1.3524
Br -0.7668 0.8297 -3.1687
H 3.2626 1.8195 0.9618
H -2.5620 -0.2226 1.0657
H -0.8814 -1.9217 -2.1665
C -1.3945 -2.0119 -1.2151
H -1.4199 1.8416 1.6069
C 0.1770 0.4834 0.9386
C 1.1994 -0.9886 -0.8872
H 2.9239 -1.4187 -2.0005
H -2.1319 -1.9315 1.1635
H 2.0485 0.1362 -2.4681
B 1.7033 0.7207 1.2983
O 2.4240 -0.0489 2.1643
H 0.8013 1.6626 -1.4545
C -0.5481 -0.5556 1.7973
C 2.1022 -0.7370 -1.8341
H 1.9223 -0.7681 2.5478

Frequencies (harmonic, cm-1): 42, 57, 66, 89, 94, 111, 130, 145, 183, 202, 215, 247, 271, 288, 305, 320, 376, 390, 430, 448, 521, 525, 549, 568, 573, 578, 620, 630, 649, 678, 758, 776, 832, 844, 917, 933, 951, 960, 972, 987, 1002, 1005, 1013, 1028, 1031, 1037, 1057, 1093, 1113, 1132, 1142, 1178, 1209, 1215, 1242, 1246, 1257, 1275, 1322, 1329, 1338, 1345, 1351, 1359, 1368, 1384, 1406, 1418, 1454, 1462, 1490, 1494, 1507, 1531, 1687, 3015, 3038, 3059, 3074, 3095, 3109, 3114, 3121, 3136, 3148, 3160, 3165, 3246, 3853, 3887
Zero-point energy: 669.7 kJ/mol
Entropy at 298.15 K (vibrations below 60 cm^-1 counted as 60): 548.4 J/(mol K)
Rotational constants (GHz): 0.462, 0.349, 0.270

CC(C)N1CCO[C@H](Br)C1, C7H14BrNO

24
C7H14BrNO
C -1.9647 0.8779 1.3572
H -0.1276 0.2835 2.2688
H 0.0145 1.6797 1.1798
H 1.3003 -1.7253 -1.6350
C 1.4313 -1.9330 -0.5731
O -2.4584 1.3547 0.1043
H -2.2557 1.6297 2.0858
C 1.2644 -0.6759 0.2662
H 2.1451 1.3166 0.4206
H -2.4503 -0.0714 1.5907
H -2.4234 1.0751 -1.8651
N -0.1347 -0.2360 0.2539
Br -3.0664 -1.1522 -0.9946
C -0.5876 0.3076 -1.0082
H -0.3741 -0.3814 -1.8214
H 1.4601 -0.9435 1.3077
H 3.2876 0.0360 0.0251
C 2.2737 0.3956 -0.1473
C -0.4634 0.6967 1.3166
C -2.0787 0.5789 -0.9649
H 0.7041 -2.6863 -0.2777
H -0.1147 1.2779 -1.2379
H 2.1836 0.6317 -1.2080
H 2.4349 -2.3367 -0.4436

Frequencies (harmonic, cm-1): 54, 68, 125, 201, 219, 243, 250, 275, 312, 349, 382, 429, 472, 528, 532, 595, 720, 802, 866, 894, 926, 940, 951, 971, 1024, 1060, 1100, 1121, 1148, 1161, 1167, 1218, 1232, 1253, 1273, 1299, 1336, 1359, 1369, 1378, 1401, 1405, 1423, 1425, 1432, 1483, 1490, 1498, 1501, 1502, 1509, 1518, 2923, 2940, 3034, 3036, 3042, 3053, 3079, 3109, 3114, 3117, 3125, 3133, 3134, 3148
Zero-point energy: 551.4 kJ/mol
Entropy at 298.15 K (vibrations below 60 cm^-1 counted as 60): 429.1 J/(mol K)
Rotational constants (GHz): 1.507, 0.613, 0.497